Conformers (calculated, isolated molecules, atoms numbered as in the SMILES, hydrogens last, ±0.4 kJ/mol)

C[S@](=O)[C@@H]1C(=O)N[C@@H]1CN

conformer: shape | relative energy (kJ/mol)
1: C1-S2-C4-C5 -76°; N7-C8-C9-N10 180°; C8-C9-N10-H19 -167°; hydrogen bond N10-H···O3 2.17 Å | 0.0
2: C1-S2-C4-C5 -75°; N7-C8-C9-N10 -178°; C8-C9-N10-H19 -58°; hydrogen bond N10-H···O3 2.19 Å | 2.9
3: C1-S2-C4-C5 -74°; N7-C8-C9-N10 64°; C8-C9-N10-H19 -166° | 4.9

CC(=O)O[C@H](O)S

1: C1-C2-O4-C5 179°; C2-O4-C5-O6 58°; O4-C5-O6-H12 -67°; O4-C5-S7-H13 69°; hydrogen bond O6-H···O3 2.07 Å | 0.0
2: C1-C2-O4-C5 -178°; C2-O4-C5-O6 -66°; O4-C5-O6-H12 69°; O4-C5-S7-H13 69°; hydrogen bond O6-H···O3 2.10 Å | 0.3
3: C1-C2-O4-C5 -179°; C2-O4-C5-O6 -67°; O4-C5-O6-H12 74°; O4-C5-S7-H13 180°; hydrogen bond O6-H···O3 2.18 Å | 3.2
4: C1-C2-O4-C5 179°; C2-O4-C5-O6 50°; O4-C5-O6-H12 -64°; O4-C5-S7-H13 -176°; hydrogen bond O6-H···O3 2.01 Å | 3.4
5: C1-C2-O4-C5 -178°; C2-O4-C5-O6 -66°; O4-C5-O6-H12 71°; O4-C5-S7-H13 -60°; hydrogen bond O6-H···O3 2.13 Å | 3.5

C=C/C(O)=C/C(=O)CO

1: C1-C2-C3-O4 0°; C2-C3-O4-H13 180°; C3-C5-C6-O7 0°; C5-C6-C8-O9 -180°; C6-C8-O9-H17 0°; hydrogen bond O4-H···O7 1.70 Å; hydrogen bond O9-H···O7 2.00 Å | 0.0
2: C1-C2-C3-O4 -158°; C2-C3-O4-H13 -180°; C3-C5-C6-O7 -1°; C5-C6-C8-O9 179°; C6-C8-O9-H17 0°; hydrogen bond O4-H···O7 1.68 Å; hydrogen bond O9-H···O7 2.00 Å | 9.3
3: C1-C2-C3-O4 0°; C2-C3-O4-H13 179°; C3-C5-C6-O7 1°; C5-C6-C8-O9 14°; C6-C8-O9-H17 74°; hydrogen bond O4-H···O7 1.65 Å | 12.7
4: C1-C2-C3-O4 176°; C2-C3-O4-H13 179°; C3-C5-C6-O7 0°; C5-C6-C8-O9 14°; C6-C8-O9-H17 76°; hydrogen bond O4-H···O7 1.62 Å | 21.4
5: C1-C2-C3-O4 -168°; C2-C3-O4-H13 180°; C3-C5-C6-O7 0°; C5-C6-C8-O9 0°; C6-C8-O9-H17 179°; hydrogen bond O4-H···O7 1.63 Å | 21.8

C=C/C(O)=C\C(=O)CO

1: C1-C2-C3-O4 -12°; C2-C3-O4-H13 -10°; C3-C5-C6-O7 -2°; C5-C6-C8-O9 -180°; C6-C8-O9-H17 -1°; hydrogen bond O9-H···O7 1.99 Å | 0.0
2: C1-C2-C3-O4 -1°; C2-C3-O4-H13 179°; C3-C5-C6-O7 -2°; C5-C6-C8-O9 -24°; C6-C8-O9-H17 -75° | 12.3
3: C1-C2-C3-O4 0°; C2-C3-O4-H13 -180°; C3-C5-C6-O7 0°; C5-C6-C8-O9 -4°; C6-C8-O9-H17 -178° | 12.7
4: C1-C2-C3-O4 12°; C2-C3-O4-H13 11°; C3-C5-C6-O7 -2°; C5-C6-C8-O9 -21°; C6-C8-O9-H17 -74° | 18.4

O=C(O)[C@H]1CC[C@H](/C(=N/O)B(O)O)C1

1: O1-C2-O3-H15 -1°; O1-C2-C4-C5 -21°; C6-C7-C8-N9 -9°; C8-N9-O10-H22 -179°; C7-C8-B11-O12 178°; hydrogen bond O12-H···O10 1.87 Å | 0.0
2: O1-C2-O3-H15 -1°; O1-C2-C4-C5 -21°; C6-C7-C8-N9 -8°; C8-N9-O10-H22 -179°; C7-C8-B11-O12 178°; hydrogen bond O12-H···O10 1.87 Å | 0.1
3: O1-C2-O3-H15 1°; O1-C2-C4-C5 -104°; C6-C7-C8-N9 -7°; C8-N9-O10-H22 180°; C7-C8-B11-O12 -7°; hydrogen bond O13-H···O10 1.88 Å | 0.8
4: O1-C2-O3-H15 0°; O1-C2-C4-C5 -10°; C6-C7-C8-N9 -113°; C8-N9-O10-H22 180°; C7-C8-B11-O12 4°; hydrogen bond O13-H···O10 1.87 Å | 1.3
5: O1-C2-O3-H15 0°; O1-C2-C4-C5 -58°; C6-C7-C8-N9 -109°; C8-N9-O10-H22 178°; C7-C8-B11-O12 176°; hydrogen bond O12-H···O10 1.88 Å | 15.4

O=C(O)[C@H]1CC[C@H](/C(=N\O)B(O)O)C1

1: O1-C2-O3-H15 1°; O1-C2-C4-C5 -88°; C6-C7-C8-N9 114°; C8-N9-O10-H22 179°; C7-C8-B11-O12 1°; hydrogen bond O13-H···N9 2.24 Å | 0.0
2: O1-C2-O3-H15 0°; O1-C2-C4-C5 -6°; C6-C7-C8-N9 -56°; C8-N9-O10-H22 180°; C7-C8-B11-O12 0°; hydrogen bond O13-H···N9 2.27 Å | 4.3
3: O1-C2-O3-H15 0°; O1-C2-C4-C5 -101°; C6-C7-C8-N9 -55°; C8-N9-O10-H22 -180°; C7-C8-B11-O12 -178°; hydrogen bond O12-H···N9 2.23 Å | 13.4
4: O1-C2-O3-H15 1°; O1-C2-C4-C5 -84°; C6-C7-C8-N9 -66°; C8-N9-O10-H22 -180°; C7-C8-B11-O12 -179°; hydrogen bond O12-H···N9 2.23 Å | 16.7
5: O1-C2-O3-H15 0°; O1-C2-C4-C5 103°; C6-C7-C8-N9 -56°; C8-N9-O10-H22 -180°; C7-C8-B11-O12 1°; hydrogen bond O13-H···N9 2.24 Å | 21.1